**Bonds broken and formed (calculated, gas phase, 298.15 K, bond dissociation enthalpies in kJ/mol, ±2 kJ/mol)**

N#CCC(=O)CC1CC1 + O -> N#CCC(=O)CO + C1CC1; broken C-C in N#CCC(=O)CC1CC1 387.0, O-H in O 496.4; formed C-O in N#CCC(=O)CO 369.2, C-H in C1CC1 454.7; ΔH 883.4 - 823.9 = 59.5 kJ/mol